Calculated geometry (gas phase, Å, at the energy minimum):

CSC1CCN(C(N)=O)CC1, C7H14N2OS

25
C7H14N2OS
C 0.123 -1.402 0.235
H -1.546 -0.262 0.973
C 0.155 1.032 0.827
H 0.382 0.461 -2.564
O -0.229 -3.248 -1.709
C -0.022 1.938 3.439
C -0.019 1.353 -0.652
H -0.592 -0.866 -3.653
C -0.153 -2.083 -2.058
H 1.225 1.000 1.058
N -0.048 -1.040 -1.165
H 1.190 -1.528 0.457
H -0.298 -0.601 2.173
H -0.455 -2.513 -3.966
H -0.360 -2.360 0.394
H -0.500 1.025 3.785
H -1.083 1.469 -0.870
C 0.553 0.237 -1.516
H 1.060 1.829 3.470
H -0.312 2.755 4.096
N -0.157 -1.736 -3.401
H 0.479 2.292 -0.896
H 1.640 0.184 -1.373
C -0.467 -0.324 1.132
S -0.565 2.389 1.783

Rotational constants (GHz): 2.663, 0.446, 0.397

CSC1CCN(Cc2ccccc2)CC1, C13H19NS

34
C13H19NS
C 3.242 1.243 0.269
C 3.220 -0.292 2.580
H -2.651 -3.217 -2.362
C 2.053 1.087 0.974
H 0.022 0.356 -1.654
H -4.399 -3.300 -2.608
H -0.941 -1.914 -1.556
H 3.249 1.835 -0.638
C -1.161 -1.210 -0.752
C 4.416 0.639 0.713
H -1.541 2.054 -0.790
H 0.474 2.500 1.231
H -1.191 -1.769 0.185
C -2.511 -0.541 -0.970
H -3.483 -1.958 -3.309
C -1.575 1.484 0.156
C 0.779 1.741 0.507
H 5.316 -0.601 2.215
C 2.052 0.311 2.134
C -3.560 -2.627 -2.454
H 0.965 2.261 -0.448
N -0.316 0.790 0.386
C -2.738 0.505 0.113
S -3.904 -1.696 -0.952
H 3.208 -0.891 3.480
H 1.123 0.175 2.673
C -0.059 -0.166 -0.683
H 0.901 -0.647 -0.492
H -2.515 -0.044 -1.946
H -2.822 0.007 1.082
H -3.668 1.044 -0.071
C 4.407 -0.129 1.869
H 5.332 0.766 0.152
H -1.722 2.202 0.964

Rotational constants (GHz): 1.351, 0.216, 0.206